Bonds broken and formed (calculated, isolated molecules, 298.15 K, bond dissociation enthalpies in kJ/mol, ±2 kJ/mol):

CC(=O)Oc1cc(S)no1 + hydrogen chloride, Cl → Sc1cc(Cl)on1 + acetic acid, CC(=O)O
Broken: C-O in CC(=O)Oc1cc(S)no1 440.9, Cl-H in hydrogen chloride, Cl 431.1
Formed: C-Cl in Sc1cc(Cl)on1 415.0, O-H in acetic acid, CC(=O)O 457.3
ΔH = 872.0 - 872.3 = -0.3 kJ/mol

O=C(O)CC(=O)c1cccc(CO)c1 + hydrogen chloride, Cl → O=C(O)CC(=O)c1cccc(C(O)Cl)c1 + hydrogen, [H][H]
Broken: C-H in O=C(O)CC(=O)c1cccc(CO)c1 345.6, Cl-H in hydrogen chloride, Cl 431.1
Formed: C-Cl in O=C(O)CC(=O)c1cccc(C(O)Cl)c1 291.4, H-H in hydrogen, [H][H] 435.4
ΔH = 776.7 - 726.8 = 49.9 kJ/mol

C=CC(C)OC(=O)CCOC + hydrogen, [H][H] → dimethyl ether, COC + C=CC(C)OC(C)=O
Broken: C-C in C=CC(C)OC(=O)CCOC 348.4, H-H in hydrogen, [H][H] 435.4
Formed: C-H in dimethyl ether, COC 402.0, C-H in C=CC(C)OC(C)=O 412.2
ΔH = 783.8 - 814.2 = -30.4 kJ/mol